Bond strengths, calculated (isolated molecules, 298.15 K, ±1.9 kJ/mol)

CP(C)c1nncs1:

bond,radicals formed,bond dissociation enthalpy (kJ/mol)
C-P,[CH3] + C[P]c1nncs1,296.6
C-P,C[P]C + [c]1nncs1,373.6
C-H,[CH2]P(C)c1nncs1 + [H],412.0
C-H,CP(C)c1nn[c]s1 + [H],475.1

O=P(O)(O)OC=CCF:

bond,radicals formed,bond dissociation enthalpy (kJ/mol)
C-H,O=P(O)(O)OC=C[CH]F + [H],355.3
O-P,O=[P](O)O + [O]C=CCF,365.7
C-F,[CH2]C=COP(=O)(O)O + [F],406.2
C-O,[O]P(=O)(O)O + [CH]=CCF,438.3
C-C,[CH]=COP(=O)(O)O + [CH2]F,439.6
C-H,O=P(O)(O)O[C]=CCF + [H],468.9
C-H,O=P(O)(O)OC=[C]CF + [H],474.4
O-H,[O]P(=O)(O)OC=CCF + [H],483.6
O-P,O=[P](O)OC=CCF + [OH],516.0

CC(C=O)C(F)(F)F:

bond,radicals formed,bond dissociation enthalpy (kJ/mol)
C-C,C[CH]C(F)(F)F + [CH]=O,339.2
C-C,[CH3] + O=C[CH]C(F)(F)F,363.4
C-C,C[CH]C=O + F[C](F)F,365.9
C-H,CC([C]=O)C(F)(F)F + [H],377.2
C-H,C[C](C=O)C(F)(F)F + [H],382.7
C-H,[CH2]C(C=O)C(F)(F)F + [H],430.7
C-F,CC(C=O)[C](F)F + [F],530.9

NNC1CCCCO1:

bond,radicals formed,bond dissociation enthalpy (kJ/mol)
N-N,[NH2] + [NH]C1CCCCO1,280.8
C-N,[NH]N + [CH]1CCCCO1,299.2
N-H,N[N]C1CCCCO1 + [H],341.4
N-H,[NH]NC1CCCCO1 + [H],355.4
C-H,NN[C]1CCCCO1 + [H],399.7
C-H,NNC1CCC[CH]O1 + [H],402.5
C-H,NNC1C[CH]CCO1 + [H],416.9
C-H,NNC1CC[CH]CO1 + [H],420.2
C-H,NNC1[CH]CCCO1 + [H],421.6